Calculated bond strengths of CC(=O)NC1CCCC(C(=O)O)C1 (isolated molecules, 298.15 K, ±2 kJ/mol)

| bond | radicals formed | bond dissociation enthalpy (kJ/mol) |
| --- | --- | --- |
| O-H | CC(=O)NC1CCCC(C([O])=O)C1 + [H] (hydrogen atom) | 458.0 |
| C-O | CC(=O)NC1CCCC([C]=O)C1 + [OH] (hydroxyl radical) | 456.7 |
| N-H | CC(=O)[N]C1CCCC(C(=O)O)C1 + [H] (hydrogen atom) | 450.1 |
| C-H | CC(=O)NC1[CH]C(C(=O)O)CCC1 + [H] (hydrogen atom) | 419.6 |
| C-H | CC(=O)NC1[CH]CCC(C(=O)O)C1 + [H] (hydrogen atom) | 417.3 |
| C-H | CC(=O)NC1CC[CH]C(C(=O)O)C1 + [H] (hydrogen atom) | 416.9 |
| C-H | CC(=O)NC1C[CH]CC(C(=O)O)C1 + [H] (hydrogen atom) | 414.2 |
| C-H | [CH2]C(=O)NC1CCCC(C(=O)O)C1 + [H] (hydrogen atom) | 411.8 |
| C-N | C[C]=O (acetyl radical) + [NH]C1CCCC(C(=O)O)C1 | 405.3 |
| C-N | CC([NH])=O + O=C(O)C1C[CH]CCC1 | 403.0 |
| C-H | CC(=O)N[C]1CCCC(C(=O)O)C1 + [H] (hydrogen atom) | 401.9 |
| C-C | CC(=O)NC1C[CH]CCC1 + O=[C]O | 383.8 |
| C-H | CC(=O)NC1CCC[C](C(=O)O)C1 + [H] (hydrogen atom) | 381.5 |
| C-C | [CH3] (methyl radical) + O=[C]NC1CCCC(C(=O)O)C1 | 369.5 |